# Conformers, computed (isolated molecules, atoms numbered as in the SMILES, hydrogens last, machine-learned potential, ±0.1 kcal/mol)

## Nc1cnc([C@@H](N)C(=O)N[C@@H]2CC[C@H]3SCCC[C@H]3N2)nn1

conformer: shape | ΔE (kcal/mol)
1: H23-N1-C2-C3 -32°; N4-C5-C6-N7 -58°; C5-C6-N7-H27 -73°; C5-C6-C8-O9 41°; C6-C8-N10-C11 -176°; N10 on C11 equatorial; S15 on C14 equatorial; C18 on C19 axial; C13 on C14 axial; N20 on C19 equatorial | 0.00
2: H23-N1-C2-C3 32°; N4-C5-C6-N7 138°; C5-C6-N7-H27 -79°; C5-C6-C8-O9 35°; C6-C8-N10-C11 177°; N10 on C11 equatorial; S15 on C14 equatorial; C18 on C19 axial; C13 on C14 axial; N20 on C19 equatorial | 0.71
3: H23-N1-C2-C3 -29°; N4-C5-C6-N7 -23°; C5-C6-N7-H27 35°; C5-C6-C8-O9 -127°; C6-C8-N10-C11 -175°; N10 on C11 equatorial; S15 on C14 equatorial; C18 on C19 axial; C13 on C14 axial; N20 on C19 equatorial; hydrogen bond N10-H···N21 2.17 Å | 2.52
4: H23-N1-C2-C3 -166°; N4-C5-C6-N7 64°; C5-C6-N7-H27 -166°; C5-C6-C8-O9 87°; C6-C8-N10-C11 173°; N10 on C11 equatorial; S15 on C14 equatorial; C18 on C19 axial; C13 on C14 axial; N20 on C19 equatorial | 2.85
5: H23-N1-C2-C3 166°; N4-C5-C6-N7 -56°; C5-C6-N7-H27 42°; C5-C6-C8-O9 34°; C6-C8-N10-C11 180°; N10 on C11 equatorial; S15 on C14 equatorial; C18 on C19 axial; C13 on C14 axial; N20 on C19 equatorial; hydrogen bond N10-H···N7 2.12 Å | 5.42

## Nc1cnc([C@@H](N)C(=O)N[C@H]2CC[C@@H]3SCCC[C@@H]3N2)nn1

1: H23-N1-C2-C3 31°; N4-C5-C6-N7 137°; C5-C6-N7-H27 37°; C5-C6-C8-O9 40°; C6-C8-N10-C11 -178°; N10 on C11 equatorial; S15 on C14 equatorial; C18 on C19 axial; C13 on C14 axial; N20 on C19 equatorial; hydrogen bond N10-H···N7 2.14 Å; hydrogen bond N20-H···O9 2.21 Å | 0.00
2: H23-N1-C2-C3 -28°; N4-C5-C6-N7 140°; C5-C6-N7-H27 38°; C5-C6-C8-O9 32°; C6-C8-N10-C11 173°; N10 on C11 equatorial; S15 on C14 equatorial; C18 on C19 axial; C13 on C14 axial; N20 on C19 equatorial | 0.90
3: H23-N1-C2-C3 -28°; N4-C5-C6-N7 136°; C5-C6-N7-H27 -80°; C5-C6-C8-O9 37°; C6-C8-N10-C11 176° | 3.79
4: H23-N1-C2-C3 -166°; N4-C5-C6-N7 137°; C5-C6-N7-H27 -77°; C5-C6-C8-O9 35°; C6-C8-N10-C11 179° | 4.37
5: H23-N1-C2-C3 167°; N4-C5-C6-N7 -24°; C5-C6-N7-H27 150°; C5-C6-C8-O9 -126°; C6-C8-N10-C11 -179°; hydrogen bond N10-H···N21 2.22 Å | 4.48